Electron affinities of radicals, calculated (isolated molecules, 298.15 K, ±0.4 kcal/mol):

| radical | anion | electron affinity (kcal/mol) |
| --- | --- | --- |
| [S]c1ccc(C2CC2)o1 | [S-]c1ccc(C2CC2)o1 | 46.0 |
| [S]CN=C=S | S=C=NC[S-] | 65.3 |